Interaction energies, computed (gas phase, molecules kept rigid in the shapes that they have in contact, zero with the same shapes far apart, ±0.1 kcal/mol):

O=c1cc[nH]c(=O)[nH]1 and CC(C)C, C···C

| distance (Å) | interaction energy (kcal/mol) |
| --- | --- |
| 3.08 | -1.6 |
| 3.28 | -3.4 |
| 3.48 | -3.8 |
| 3.68 | -3.5 |
| 3.88 | -3.1 |
| 4.18 | -2.3 |
| 4.48 | -1.7 |
| 4.98 | -1.0 |
| 5.48 | -0.6 |
| 6.48 | -0.2 |
| 7.48 | -0.1 |
| 9.48 | 0.0 |

S/C=C/Br and COC, S···O

| distance (Å) | interaction energy (kcal/mol) |
| --- | --- |
| 2.95 | -2.6 |
| 3.15 | -4.8 |
| 3.35 | -5.4 |
| 3.55 | -5.1 |
| 3.75 | -4.5 |
| 4.05 | -3.5 |
| 4.35 | -2.7 |
| 4.85 | -1.7 |
| 5.35 | -1.1 |
| 6.35 | -0.5 |
| 7.35 | -0.3 |
| 9.35 | -0.1 |

c1cnc[nH]1 and OC=O, N···H

| distance (Å) | interaction energy (kcal/mol) |
| --- | --- |
| 1.33 | -4.0 |
| 1.53 | -12.4 |
| 1.73 | -14.2 |
| 1.93 | -13.2 |
| 2.13 | -11.4 |
| 2.43 | -8.5 |
| 2.73 | -6.2 |
| 3.23 | -3.6 |
| 3.73 | -2.2 |
| 4.73 | -0.9 |
| 5.73 | -0.4 |
| 7.73 | -0.1 |

C1O[C@@H]1[C@@H]1CS1 and COC=O, C···O

| distance (Å) | interaction energy (kcal/mol) |
| --- | --- |
| 3.01 | -3.2 |
| 3.21 | -5.1 |
| 3.41 | -5.5 |
| 3.61 | -5.3 |
| 3.81 | -4.7 |
| 4.11 | -3.7 |
| 4.41 | -2.8 |
| 4.91 | -1.8 |
| 5.41 | -1.1 |
| 6.41 | -0.5 |
| 7.41 | -0.2 |
| 9.41 | -0.1 |

N#Cc1ccccc1 and O=c1cc[nH]c(=O)[nH]1, C···C

| distance (Å) | interaction energy (kcal/mol) |
| --- | --- |
| 2.85 | -4.4 |
| 3.05 | -7.9 |
| 3.25 | -8.7 |
| 3.45 | -8.2 |
| 3.65 | -7.3 |
| 3.95 | -5.8 |
| 4.25 | -4.5 |
| 4.75 | -3.0 |
| 5.25 | -2.0 |
| 6.25 | -1.1 |
| 7.25 | -0.7 |
| 9.25 | -0.3 |

O=c1cccc[nH]1 and NC(N)=O, H···O

| distance (Å) | interaction energy (kcal/mol) |
| --- | --- |
| 1.35 | -6.4 |
| 1.55 | -17.4 |
| 1.75 | -19.7 |
| 1.95 | -18.5 |
| 2.15 | -16.1 |
| 2.45 | -12.3 |
| 2.75 | -9.2 |
| 3.25 | -5.7 |
| 3.75 | -3.7 |
| 4.75 | -1.8 |
| 5.75 | -1.0 |
| 7.75 | -0.4 |